Bond strengths, calculated (isolated molecules, 298.15 K, some bonds left out, ±0.02 eV)

**NCc1cc(O)on1**

bond  radicals formed          bond dissociation enthalpy (eV)
C-H   NCc1[c]c(O)on1 + [H]     5.311
C-O   NCc1c[c]on1 + [OH]       5.132
C-C   [CH2]N + Oc1c[c]no1      4.369
N-H   [NH]Cc1cc(O)on1 + [H]    4.363
C-H   N[CH]c1cc(O)on1 + [H]    3.503
O-H   NCc1cc([O])on1 + [H]     3.370
C-N   [NH2] + [CH2]c1cc(O)on1  3.317

**Nc1cc(-c2ccccc2)no1**

bond  radicals formed               bond dissociation enthalpy (eV)
C-C   Nc1c[c]no1 + [c]1ccccc1       5.311
C-H   Nc1[c]c(-c2ccccc2)no1 + [H]   5.256
C-H   Nc1cc(-c2[c]cccc2)no1 + [H]   4.949
C-H   Nc1cc(-c2cc[c]cc2)no1 + [H]   4.895
C-H   Nc1cc(-c2c[c]ccc2)no1 + [H]   4.888
C-N   [NH2] + [c]1cc(-c2ccccc2)no1  4.882
N-H   [NH]c1cc(-c2ccccc2)no1 + [H]  3.763

**Nc1cc(-c2ccccc2)on1**

bond  radicals formed               bond dissociation enthalpy (eV)
C-C   Nc1c[c]on1 + [c]1ccccc1       5.453
C-H   Nc1[c]c(-c2ccccc2)on1 + [H]   5.237
C-H   Nc1cc(-c2cc[c]cc2)on1 + [H]   4.902
C-H   Nc1cc(-c2c[c]ccc2)on1 + [H]   4.896
C-H   Nc1cc(-c2[c]cccc2)on1 + [H]   4.893
C-N   [NH2] + [c]1cc(-c2ccccc2)on1  4.772
N-H   [NH]c1cc(-c2ccccc2)on1 + [H]  4.087

**Nc1cc(Br)no1**

bond  radicals formed        bond dissociation enthalpy (eV)
C-H   Nc1[c]c(Br)no1 + [H]   5.334
C-N   [NH2] + Brc1c[c]on1    4.911
N-H   [NH]c1cc(Br)no1 + [H]  3.824
C-Br  Nc1c[c]no1 + [Br]      3.592

**Nc1cc(C2CC2)no1**

bond  radicals formed           bond dissociation enthalpy (eV)
C-H   Nc1[c]c(C2CC2)no1 + [H]   5.256
C-C   Nc1c[c]no1 + [CH]1CC1     5.112
C-N   [NH2] + [c]1cc(C2CC2)no1  4.856
C-H   Nc1cc(C2[CH]C2)no1 + [H]  4.741
C-H   Nc1cc([C]2CC2)no1 + [H]   4.434
N-H   [NH]c1cc(C2CC2)no1 + [H]  3.753

**Nc1cc(C2CC2)on1**

bond  radicals formed           bond dissociation enthalpy (eV)
C-H   Nc1[c]c(C2CC2)on1 + [H]   5.239
C-C   Nc1c[c]on1 + [CH]1CC1     5.207
C-H   Nc1cc(C2[CH]C2)on1 + [H]  4.714
C-N   [NH2] + [c]1cc(C2CC2)on1  4.706
C-H   Nc1cc([C]2CC2)on1 + [H]   4.265
N-H   [NH]c1cc(C2CC2)on1 + [H]  4.068

**Nc1cc(C=O)no1**

bond  radicals formed         bond dissociation enthalpy (eV)
C-H   Nc1[c]c(C=O)no1 + [H]   5.347
C-N   [NH2] + O=Cc1c[c]on1    4.940
C-C   Nc1c[c]no1 + [CH]=O     4.364
C-H   Nc1cc([C]=O)no1 + [H]   4.027
N-H   [NH]c1cc(C=O)no1 + [H]  3.850

**Nc1cc(CO)no1**

bond  radicals formed         bond dissociation enthalpy (eV)
C-N   [NH2] + OCc1c[c]on1     4.882
O-H   Nc1cc(C[O])no1 + [H]    4.596
C-C   Nc1c[c]no1 + [CH2]O     4.512
N-H   [NH]c1cc(CO)no1 + [H]   3.813
C-H   Nc1cc([CH]O)no1 + [H]   3.762
C-O   [CH2]c1cc(N)on1 + [OH]  3.654